One bond to hydrogen stretched or pressed, calculated positions (Å) and forces (eV/Å, ±0.009). Atoms in the order of the SMILES, hydrogens last

| molecule | bond | relaxed length (Å) | length (Å) | force on H, away from its neighbour (eV/Å) | energy above the relaxed shape (eV) |
| --- | --- | --- | --- | --- | --- |
| O=C(Br)CCl | C4–H7 | 1.087 | 1.304 | -4.007 | 0.533 |

O=C(Br)CCl:

atom x y z Fx Fy Fz
O1 0.541 -1.777 0.203 0.033 -0.046 -0.035
C2 0.003 -0.753 0.414 0.038 0.252 0.137
Br3 -1.168 -0.501 1.966 -0.010 -0.028 -0.014
C4 0.056 0.531 -0.375 1.390 2.558 2.010
Cl5 1.088 0.396 -1.797 -0.060 0.029 0.116
H6 -0.954 0.786 -0.684 0.064 0.163 0.104
H7 0.508 1.475 0.402 -1.454 -2.928 -2.319